Effects of one substituent (calculated, gas phase, 298.15 K, from a machine-learned potential, ±0.5 kcal/mol)

Bond dissociation enthalpy

substituent: molecule | product | bond dissociation enthalpy (kcal/mol)
- mercapto: COC(=O)C(C)CCS | C[CH]C(=O)OC + [CH2]CS | 81.8
- methylsulfonyl: COC(=O)C(C)CCS(C)(=O)=O | C[CH]C(=O)OC + [CH2]CS(C)(=O)=O | 82.6
- carboxy: COC(=O)C(C)CCC(=O)O | C[CH]C(=O)OC + [CH2]CC(=O)O | 82.9
- hydroxy: COC(=O)C(C)CCO | C[CH]C(=O)OC + [CH2]CO | 83.3
- fluoro: COC(=O)C(C)CCF | C[CH]C(=O)OC + [CH2]CF | 83.5

Deprotonation enthalpy

substituent: molecule | product | deprotonation enthalpy (kcal/mol)
- nitro: CC(C)(C)CNC(=O)NC[N+](=O)[O-] | CC(C)(C)CNC(=O)[N-]C[N+](=O)[O-] | 343.4
- hydroxymethyl: CC(C)(C)CNC(=O)NCCO | CC(C)(C)CNC(=O)[N-]CCO | 350.2
- fluoro: CC(C)(C)CNC(=O)NCF | CC(C)(C)CNC(=O)[N-]CF | 352.2
- ethynyl: C#CCNC(=O)NCC(C)(C)C | C#CC[N-]C(=O)NCC(C)(C)C | 353.8
- aminomethyl: CC(C)(C)CNC(=O)NCCN | CC(C)(C)CNC(=O)[N-]CCN | 356.3

- methoxycarbonyl: COC(=O)c1nc(C(F)(F)F)c[nH]1 | COC(=O)c1nc(C(F)(F)F)c[n-]1 | 329.9
- vinyl: C=Cc1nc(C(F)(F)F)c[nH]1 | C=Cc1nc(C(F)(F)F)c[n-]1 | 332.3
- benzyl: FC(F)(F)c1c[nH]c(Cc2ccccc2)n1 | FC(F)(F)c1c[n-]c(Cc2ccccc2)n1 | 334.3
- aminomethyl: NCc1nc(C(F)(F)F)c[nH]1 | NCc1nc(C(F)(F)F)c[n-]1 | 335.4
- methoxy: COc1nc(C(F)(F)F)c[nH]1 | COc1nc(C(F)(F)F)c[n-]1 | 335.8